**Effects of one substituent, computed (isolated molecules, 298.15 K, from a machine-learned potential, ±2 kJ/mol)**

Bond dissociation enthalpy:

| substituent | molecule | product | bond dissociation enthalpy (kJ/mol) |
| --- | --- | --- | --- |
| H | CC(=O)NNC(N)=O | CC(=O)N[NH] + N[C]=O | 311.1 |
| cyclobutyl | CC(=O)NNC(=O)NC1CCC1 | CC(=O)N[NH] + O=[C]NC1CCC1 | 311.9 |
| amino | CC(=O)NNC(=O)NN | CC(=O)N[NH] + NN[C]=O | 314.6 |
| trimethylsilyl | CC(=O)NNC(=O)N[Si](C)(C)C | CC(=O)N[NH] + C[Si](C)(C)N[C]=O | 315.2 |
| trifluoromethyl | CC(=O)NNC(=O)NC(F)(F)F | CC(=O)N[NH] + O=[C]NC(F)(F)F | 317.0 |
| trifluoromethoxy | CC(=O)NNC(=O)NOC(F)(F)F | CC(=O)N[NH] + O=[C]NOC(F)(F)F | 318.9 |
| cyano | CC(=O)NNC(=O)NC#N | CC(=O)N[NH] + N#CN[C]=O | 329.5 |

| substituent | molecule | product | bond dissociation enthalpy (kJ/mol) |
| --- | --- | --- | --- |
| H | CC(=O)CN=[N+]=[N-] | C[C]=O + [CH2]N=[N+]=[N-] | 307.0 |
| cyclopropyl | [N-]=[N+]=NCC(=O)CC1CC1 | [CH2]N=[N+]=[N-] + O=[C]CC1CC1 | 307.7 |
| mercapto | [N-]=[N+]=NCC(=O)CS | [CH2]N=[N+]=[N-] + O=[C]CS | 308.5 |
| ethyl | CCCC(=O)CN=[N+]=[N-] | CCC[C]=O + [CH2]N=[N+]=[N-] | 308.5 |
| phenyl | [N-]=[N+]=NCC(=O)Cc1ccccc1 | [CH2]N=[N+]=[N-] + O=[C]Cc1ccccc1 | 311.4 |
| fluoro | [N-]=[N+]=NCC(=O)CF | [CH2]N=[N+]=[N-] + O=[C]CF | 312.4 |
| formyl | [N-]=[N+]=NCC(=O)CC=O | [CH2]N=[N+]=[N-] + O=[C]CC=O | 312.4 |
| benzyl | [N-]=[N+]=NCC(=O)CCc1ccccc1 | [CH2]N=[N+]=[N-] + O=[C]CCc1ccccc1 | 313.9 |

Proton affinity:

| substituent | molecule | product | proton affinity (kJ/mol) |
| --- | --- | --- | --- |
| bromo | COC(=O)CC(Br)CN | COC(=O)CC(Br)C[NH3+] | 937.6 |
| methylthio | COC(=O)CC(CN)SC | COC(=O)CC(C[NH3+])SC | 960.0 |
| hydroxy | COC(=O)CC(O)CN | COC(=O)CC(O)C[NH3+] | 965.1 |
| dihydroxyboryl | COC(=O)CC(CN)B(O)O | COC(=O)CC(C[NH3+])B(O)O | 965.2 |
| formyl | COC(=O)CC(C=O)CN | COC(=O)CC(C=O)C[NH3+] | 968.7 |
| H | COC(=O)CCCN | COC(=O)CCC[NH3+] | 970.2 |
| isopropenyl | C=C(C)C(CN)CC(=O)OC | C=C(C)C(C[NH3+])CC(=O)OC | 980.3 |
| 2-hydroxyethyl | COC(=O)CC(CN)CCO | COC(=O)CC(C[NH3+])CCO | 1012.9 |